## Computed isomers of C10H12O4 (isolated molecules, 298.15 K, from a machine-learned potential, ±1 kJ/mol)

| isomer | ΔH relative to the lowest isomer listed (kJ/mol) |
| --- | --- |
| COC[C@@H](O)/C=C/C(=O)c1ccco1 | 0 |
| COC[C@@H](O)/C=C\C(=O)c1ccco1 | 2 |